Computed geometry and vibrations (isolated molecules, Å, at the energy minimum)

**C=C([SiH3])/C=C/Oc1ccccc1, C10H12OSi**

24
C=C([SiH3])/C=C/Oc1ccccc1 C10H12OSi
C -3.5246 -1.3666 -2.1914
C -2.5877 -1.2341 -1.2331
Si -2.3667 -2.6229 -0.0058
C -1.7728 -0.0267 -1.1733
C -0.8270 0.1742 -0.2502
O -0.1533 1.3578 -0.1828
C 1.1121 1.3297 0.3526
C 1.5587 2.5072 0.9425
C 2.8377 2.5583 1.4764
C 3.6682 1.4413 1.4282
C 3.2114 0.2745 0.8306
C 1.9331 0.2108 0.2819
H -4.1409 -2.2517 -2.2654
H -3.6939 -0.5857 -2.9244
H -2.6430 -2.1620 1.3701
H -3.2974 -3.7084 -0.3640
H -0.9787 -3.1310 -0.0335
H -1.9476 0.7503 -1.9095
H -0.5746 -0.5462 0.5201
H 0.8957 3.3591 0.9762
H 3.1849 3.4718 1.9374
H 4.6619 1.4837 1.8489
H 3.8519 -0.5944 0.7775
H 1.5925 -0.6891 -0.2092

Harmonic vibrations (cm^-1): 31, 39, 57, 130, 142, 161, 230, 236, 292, 349, 390, 407, 420, 499, 554, 580, 623, 664, 689, 694, 704, 731, 770, 838, 838, 867, 911, 933, 943, 953, 958, 974, 982, 1000, 1013, 1018, 1044, 1099, 1158, 1173, 1190, 1270, 1274, 1300, 1328, 1352, 1358, 1446, 1492, 1530, 1619, 1640, 1647, 1701, 2239, 2247, 2266, 3125, 3157, 3158, 3186, 3194, 3204, 3210, 3216, 3220
Zero-point energy: 488 kJ/mol
Entropy at 298.15 K (vibrations below 60 cm^-1 counted as 60): 459.8 J/(mol K)
Rotational constants (GHz): 2.147, 0.330, 0.300

**O=C(O)[C@H]1C=C1B(O)O, C4H5BO4**

14
O=C(O)[C@H]1C=C1B(O)O C4H5BO4
O 0.9830 -1.5958 -0.3948
C -0.2079 -1.6609 -0.1717
O -0.9334 -2.7454 -0.4812
C -1.0170 -0.5708 0.4214
C -0.5333 0.1044 1.6608
C -0.2949 0.7737 0.5811
B 0.5392 1.7258 -0.3211
O 0.2870 3.0565 -0.3381
O 1.5143 1.1844 -1.0897
H -0.3260 -3.3755 -0.8894
H -2.0741 -0.6069 0.1907
H -0.4017 -0.0365 2.7161
H 0.8806 3.5175 -0.9354
H 1.5842 0.2293 -0.9486

Harmonic vibrations (cm^-1): 53, 85, 130, 186, 231, 267, 345, 433, 533, 574, 612, 640, 666, 687, 735, 762, 792, 908, 919, 997, 1030, 1033, 1123, 1133, 1184, 1307, 1356, 1424, 1458, 1764, 1819, 3151, 3296, 3700, 3768, 3852
Zero-point energy: 257 kJ/mol
Entropy at 298.15 K (vibrations below 60 cm^-1 counted as 60): 387.2 J/(mol K)
Rotational constants (GHz): 3.315, 1.045, 0.876

**CC(C)[C@H]1C[C@H](CCC[C@H]2C[C@H]3CCCC[C@@H]3S2)C[C@H]1CCO, C21H38OS**

61
CC(C)[C@H]1C[C@H](CCC[C@H]2C[C@H]3CCCC[C@@H]3S2)C[C@H]1CCO C21H38OS
C -5.2741 -0.5124 -3.2498
C -4.3447 0.3214 -2.3732
C -4.3710 1.7729 -2.8442
C -2.9241 -0.2345 -2.3951
C -1.8842 0.6161 -1.6438
C -0.7199 -0.3399 -1.2895
C 0.6206 0.1256 -1.8445
C 1.7777 -0.8387 -1.5917
C 2.0300 -1.1616 -0.1209
C 2.2564 0.0546 0.7626
C 2.5581 -0.3018 2.2205
C 3.3279 0.8648 2.8112
C 3.8910 0.7005 4.2142
C 4.6794 1.9535 4.6007
C 5.7644 2.2899 3.5774
C 5.2004 2.4066 2.1590
C 4.4610 1.1239 1.8286
S 3.6801 1.0756 0.1866
C -1.1643 -1.7065 -1.8401
C -2.6936 -1.6500 -1.8251
C -3.2292 -1.8588 -0.4019
C -4.6453 -2.3896 -0.3324
O -4.9286 -2.6611 1.0361
H -4.9519 -0.4547 -4.2917
H -6.2981 -0.1411 -3.1983
H -5.2816 -1.5634 -2.9651
H -4.7068 0.2982 -1.3397
H -3.7908 2.4222 -2.1908
H -3.9565 1.8512 -3.8520
H -5.3931 2.1509 -2.8739
H -2.6177 -0.2769 -3.4489
H -2.3282 1.0403 -0.7402
H -1.5395 1.4547 -2.2492
H -0.6443 -0.4124 -0.2014
H 0.8627 1.1099 -1.4336
H 0.5128 0.2670 -2.9247
H 2.6899 -0.4155 -2.0182
H 1.5921 -1.7742 -2.1248
H 1.1821 -1.7206 0.2893
H 2.9056 -1.8105 -0.0437
H 1.3775 0.7005 0.7292
H 1.6332 -0.5136 2.7604
H 3.1794 -1.2023 2.2541
H 2.6768 1.7480 2.7987
H 3.0883 0.5205 4.9318
H 4.5482 -0.1750 4.2389
H 3.9851 2.7960 4.6726
H 5.1269 1.8290 5.5877
H 6.2645 3.2180 3.8573
H 6.5260 1.5047 3.5916
H 4.5042 3.2468 2.0938
H 6.0028 2.5912 1.4435
H 5.1665 0.2891 1.8903
H -0.8157 -1.8103 -2.8723
H -0.7651 -2.5473 -1.2713
H -3.1140 -2.4175 -2.4805
H -2.5982 -2.5862 0.1144
H -3.1725 -0.9347 0.1778
H -5.3606 -1.6677 -0.7302
H -4.7214 -3.3055 -0.9287
H -5.8363 -2.9594 1.1030

Harmonic vibrations (cm^-1): 14, 17, 30, 41, 53, 62, 74, 100, 109, 136, 143, 158, 187, 198, 205, 226, 231, 240, 261, 262, 264, 298, 315, 323, 336, 342, 358, 378, 398, 414, 428, 440, 461, 477, 481, 492, 516, 558, 561, 627, 636, 665, 760, 763, 786, 817, 838, 844, 853, 872, 875, 893, 895, 903, 927, 934, 948, 954, 962, 973, 983, 992, 1000, 1006, 1027, 1038, 1041, 1054, 1069, 1076, 1077, 1082, 1094, 1104, 1114, 1119, 1123, 1126, 1141, 1142, 1151, 1169, 1184, 1189, 1197, 1202, 1220, 1224, 1236, 1241, 1243, 1254, 1275, 1279, 1286, 1289, 1297, 1301, 1311, 1318, 1320, 1325, 1326, 1330, 1339, 1345, 1350, 1358, 1361, 1368, 1373, 1374, 1385, 1388, 1392, 1396, 1400, 1402, 1404, 1409, 1410, 1421, 1458, 1480, 1488, 1490, 1492, 1493, 1494, 1495, 1496, 1498, 1499, 1501, 1506, 1507, 1512, 1519, 1536, 2978, 2992, 2999, 3008, 3010, 3012, 3015, 3016, 3017, 3020, 3023, 3025, 3025, 3026, 3029, 3030, 3032, 3033, 3038, 3041, 3047, 3053, 3060, 3066, 3070, 3075, 3077, 3080, 3080, 3082, 3085, 3087, 3087, 3094, 3100, 3117, 3118, 3858
Zero-point energy: 1476 kJ/mol
Entropy at 298.15 K (vibrations below 60 cm^-1 counted as 60): 693.0 J/(mol K)
Rotational constants (GHz): 0.450, 0.080, 0.076

**CC(C)[C@H]1C[C@H](CCC[C@H]2C[C@H]3CCCC[C@@H]3S2)C[C@@H]1CCO, C21H38OS**

61
CC(C)[C@H]1C[C@H](CCC[C@H]2C[C@H]3CCCC[C@@H]3S2)C[C@@H]1CCO C21H38OS
C -1.4132 0.3712 -3.3870
C 0.0964 0.5500 -3.2685
C 0.7258 -0.7028 -2.6654
C 0.4368 1.8361 -2.5028
C 0.1499 1.7794 -0.9856
C 1.5200 1.7907 -0.3029
C 1.4925 2.2382 1.1507
C 0.5621 1.4116 2.0350
C 0.9415 -0.0638 2.1025
C 0.0123 -0.8579 3.0077
C -1.4359 -0.9165 2.5082
C -2.0505 -2.1863 3.0665
C -3.4392 -2.5654 2.5770
C -3.8611 -3.8923 3.2103
C -2.8354 -4.9992 2.9649
C -1.4294 -4.5924 3.4142
C -1.0609 -3.2913 2.7261
S 0.5639 -2.6075 3.1681
C 2.3323 2.6950 -1.2256
C 1.9264 2.2439 -2.6313
C 2.1541 3.2775 -3.7248
C 3.6165 3.6283 -3.9214
O 3.8212 4.5390 -4.9926
H -1.6584 -0.5124 -3.9765
H -1.8758 1.2365 -3.8623
H -1.8670 0.2479 -2.4018
H 0.4997 0.6731 -4.2802
H 0.5092 -1.5704 -3.2888
H 1.8085 -0.6213 -2.5776
H 0.3233 -0.9068 -1.6714
H -0.1689 2.6316 -2.9471
H -0.4015 2.6716 -0.6753
H -0.4584 0.9196 -0.7023
H 1.9476 0.7847 -0.3643
H 1.1758 3.2855 1.1820
H 2.5064 2.2051 1.5607
H -0.4622 1.5092 1.6670
H 0.5666 1.8252 3.0473
H 1.9709 -0.1570 2.4588
H 0.9140 -0.5170 1.1085
H 0.0319 -0.4280 4.0111
H -1.4392 -0.9613 1.4134
H -1.9868 -0.0231 2.8064
H -2.0782 -2.1019 4.1601
H -4.1590 -1.7818 2.8219
H -3.4247 -2.6603 1.4865
H -4.8365 -4.1993 2.8309
H -3.9736 -3.7448 4.2884
H -2.8103 -5.2342 1.8968
H -3.1420 -5.9101 3.4805
H -1.4031 -4.4432 4.4966
H -0.7122 -5.3789 3.1757
H -1.0803 -3.4511 1.6431
H 3.4060 2.6342 -1.0439
H 2.0267 3.7365 -1.0687
H 2.5112 1.3524 -2.8808
H 1.7557 2.9127 -4.6749
H 1.5958 4.1867 -3.4723
H 4.1831 2.7354 -4.1845
H 4.0406 4.0262 -2.9947
H 3.3391 5.3429 -4.7914

Harmonic vibrations (cm^-1): 10, 13, 24, 40, 50, 67, 77, 87, 95, 125, 131, 144, 171, 184, 196, 218, 226, 239, 247, 264, 268, 277, 296, 317, 324, 337, 354, 381, 401, 412, 420, 430, 451, 473, 482, 494, 508, 536, 568, 597, 667, 723, 761, 764, 777, 790, 818, 835, 852, 875, 881, 891, 895, 917, 927, 935, 940, 946, 967, 969, 972, 988, 995, 1008, 1029, 1039, 1062, 1070, 1074, 1078, 1084, 1093, 1097, 1102, 1105, 1116, 1128, 1133, 1139, 1146, 1152, 1159, 1171, 1181, 1199, 1201, 1215, 1225, 1228, 1241, 1265, 1276, 1279, 1281, 1286, 1294, 1302, 1306, 1309, 1319, 1324, 1326, 1330, 1339, 1350, 1354, 1356, 1366, 1368, 1370, 1373, 1378, 1384, 1386, 1388, 1391, 1401, 1404, 1407, 1407, 1412, 1423, 1429, 1485, 1487, 1487, 1490, 1491, 1492, 1492, 1492, 1495, 1501, 1503, 1506, 1507, 1514, 1517, 1523, 2993, 2998, 2999, 3001, 3007, 3007, 3010, 3012, 3017, 3018, 3020, 3021, 3021, 3023, 3025, 3026, 3027, 3031, 3034, 3034, 3040, 3049, 3059, 3062, 3070, 3078, 3079, 3081, 3082, 3084, 3085, 3088, 3094, 3096, 3102, 3107, 3113, 3845
Zero-point energy: 1475 kJ/mol
Entropy at 298.15 K (vibrations below 60 cm^-1 counted as 60): 700.1 J/(mol K)
Rotational constants (GHz): 0.470, 0.084, 0.078

**CC(C)[C@H]1C[C@H](CCC[C@@H]2C[C@@H]3CCCC[C@@H]3S2)C[C@H]1CCO, C21H38OS**

61
CC(C)[C@H]1C[C@H](CCC[C@@H]2C[C@@H]3CCCC[C@@H]3S2)C[C@H]1CCO C21H38OS
C -0.7911 -6.3550 0.0602
C -1.9331 -5.3917 0.3694
C -2.6482 -5.8292 1.6428
C -1.4158 -3.9610 0.4831
C -0.7132 -3.4356 -0.7824
C -0.8584 -1.8958 -0.7587
C 0.4734 -1.1650 -0.8553
C 0.3340 0.3504 -0.8601
C 1.6721 1.0612 -1.0023
C 1.5518 2.5722 -1.0931
C 2.8805 3.2950 -1.2236
C 2.6403 4.7658 -0.9141
C 3.9350 5.5703 -0.7530
C 3.7014 6.7999 0.1169
C 3.3314 6.3897 1.5528
C 2.6503 5.0139 1.5979
C 1.7781 4.8242 0.3663
S 0.8116 3.2756 0.4240
C -1.6245 -1.6017 0.5424
C -2.4506 -2.8649 0.8035
C -3.6971 -2.9512 -0.0760
C -4.7148 -1.8749 0.2312
O -5.8771 -2.1497 -0.5430
H -0.0509 -6.3342 0.8632
H -1.1600 -7.3772 -0.0274
H -0.2859 -6.0985 -0.8700
H -2.6429 -5.4325 -0.4631
H -2.9926 -6.8603 1.5599
H -1.9683 -5.7732 2.4958
H -3.5126 -5.2041 1.8641
H -0.6878 -3.9457 1.3046
H 0.3360 -3.7318 -0.8109
H -1.1853 -3.8564 -1.6732
H -1.4731 -1.5812 -1.6067
H 1.1064 -1.4720 -0.0152
H 0.9918 -1.4800 -1.7663
H -0.3229 0.6485 -1.6840
H -0.1538 0.6801 0.0608
H 2.1738 0.7063 -1.9089
H 2.3176 0.8096 -0.1562
H 0.9050 2.8308 -1.9356
H 3.5810 2.8791 -0.4929
H 3.3116 3.1542 -2.2175
H 2.0533 5.1981 -1.7295
H 4.3165 5.8523 -1.7351
H 4.6998 4.9401 -0.2899
H 2.8926 7.3884 -0.3229
H 4.5826 7.4411 0.1235
H 4.2275 6.3632 2.1743
H 2.6716 7.1417 1.9882
H 3.3950 4.2153 1.6187
H 2.0578 4.9060 2.5063
H 1.0689 5.6508 0.3036
H -2.2161 -0.6886 0.4893
H -0.9072 -1.4735 1.3590
H -2.7609 -2.9182 1.8504
H -4.1912 -3.9129 0.0706
H -3.4324 -2.8941 -1.1343
H -4.9528 -1.8887 1.3002
H -4.3224 -0.8853 -0.0140
H -6.5060 -1.4399 -0.4075

Harmonic vibrations (cm^-1): 13, 14, 22, 35, 48, 66, 70, 85, 101, 114, 127, 144, 161, 176, 183, 192, 212, 227, 231, 247, 264, 268, 274, 301, 316, 340, 354, 364, 401, 410, 426, 457, 460, 482, 494, 512, 539, 555, 574, 640, 658, 664, 748, 770, 776, 799, 818, 829, 842, 864, 872, 886, 900, 913, 930, 934, 940, 951, 967, 976, 993, 1002, 1020, 1035, 1038, 1042, 1044, 1052, 1061, 1069, 1080, 1088, 1093, 1103, 1106, 1118, 1124, 1131, 1139, 1145, 1154, 1160, 1170, 1185, 1208, 1217, 1227, 1231, 1236, 1243, 1252, 1259, 1272, 1279, 1282, 1287, 1294, 1299, 1311, 1318, 1325, 1326, 1330, 1335, 1339, 1342, 1343, 1352, 1355, 1362, 1368, 1374, 1376, 1384, 1386, 1391, 1399, 1403, 1405, 1408, 1414, 1421, 1459, 1477, 1484, 1486, 1490, 1493, 1495, 1496, 1499, 1501, 1504, 1506, 1507, 1512, 1516, 1518, 1532, 2983, 2999, 3000, 3006, 3013, 3016, 3018, 3019, 3020, 3023, 3024, 3026, 3028, 3030, 3032, 3034, 3038, 3039, 3042, 3044, 3046, 3047, 3054, 3057, 3073, 3074, 3076, 3082, 3083, 3088, 3093, 3094, 3099, 3099, 3100, 3112, 3115, 3857
Zero-point energy: 1475 kJ/mol
Entropy at 298.15 K (vibrations below 60 cm^-1 counted as 60): 707.7 J/(mol K)
Rotational constants (GHz): 0.506, 0.067, 0.063

**CO[C@H](Oc1nocc1/C=N\O)c1ncc(NO)c(NN)n1, C10H13N7O5**

35
CO[C@H](Oc1nocc1/C=N\O)c1ncc(NO)c(NN)n1 C10H13N7O5
C -0.7205 -3.4056 -1.7187
O -0.8013 -2.3179 -0.8089
C -0.4471 -1.1192 -1.3910
O 0.9662 -1.0721 -1.6844
C 1.7954 -0.6343 -0.7113
N 2.2211 0.5992 -0.7483
O 3.0933 0.7099 0.3317
C 3.1605 -0.4642 0.9702
C 2.3561 -1.3845 0.3702
C 2.0645 -2.7669 0.6829
N 2.5828 -3.5005 1.5962
O 3.5377 -2.7918 2.3381
C -0.8573 0.0276 -0.5021
N -0.6862 -0.1058 0.7964
C -0.9740 0.9775 1.5451
C -1.4185 2.1515 0.9865
N -1.7616 3.3252 1.6920
O -1.3749 3.2255 3.0550
C -1.6027 2.1605 -0.4134
N -2.0623 3.3073 -1.0146
N -2.4238 3.2802 -2.3785
N -1.3167 1.1043 -1.1560
H -1.0641 -4.2842 -1.1825
H 0.3033 -3.5593 -2.0613
H -1.3640 -3.2314 -2.5840
H -0.9036 -1.0021 -2.3742
H 3.8060 -0.5068 1.8260
H 1.3089 -3.2659 0.0955
H 3.8328 -3.4514 2.9693
H -0.8286 0.8967 2.6113
H -1.2368 4.1112 1.3191
H -2.2033 3.3531 3.5236
H -2.7174 3.8335 -0.4574
H -2.6796 2.3257 -2.6124
H -1.5844 3.4751 -2.9100

Harmonic vibrations (cm^-1): 11, 16, 32, 52, 69, 87, 107, 111, 132, 153, 154, 173, 183, 193, 196, 224, 238, 256, 277, 303, 329, 342, 380, 397, 428, 438, 462, 491, 510, 562, 582, 596, 608, 622, 648, 678, 695, 728, 772, 791, 813, 862, 865, 897, 910, 914, 927, 939, 952, 960, 971, 988, 1015, 1054, 1064, 1151, 1164, 1172, 1186, 1194, 1222, 1241, 1268, 1304, 1308, 1338, 1351, 1364, 1375, 1388, 1394, 1396, 1451, 1458, 1474, 1486, 1490, 1501, 1517, 1522, 1523, 1628, 1638, 1642, 1701, 1710, 3021, 3079, 3091, 3156, 3221, 3230, 3309, 3467, 3468, 3547, 3580, 3825, 3844
Zero-point energy: 691 kJ/mol
Entropy at 298.15 K (vibrations below 60 cm^-1 counted as 60): 628.9 J/(mol K)
Rotational constants (GHz): 0.420, 0.192, 0.163